# Conformers, calculated (isolated molecules, atoms numbered as in the SMILES, hydrogens last, ±0.004 eV)

## C#C[C@](O)(C#N)COC

| conformer | shape | ΔE (eV) |
| --- | --- | --- |
| 1 | C2-C3-O4-H11 165°; C2-C3-C7-O8 -174°; C3-C7-O8-C9 -180°; hydrogen bond O4-H···O8 2.16 Å | 0.000 |
| 2 | C2-C3-O4-H11 75°; C2-C3-C7-O8 -69°; C3-C7-O8-C9 -178°; hydrogen bond O4-H···O8 2.18 Å | 0.037 |
| 3 | C2-C3-O4-H11 -51°; C2-C3-C7-O8 62°; C3-C7-O8-C9 179° | 0.076 |
| 4 | C2-C3-O4-H11 -57°; C2-C3-C7-O8 171°; C3-C7-O8-C9 88° | 0.093 |
| 5 | C2-C3-O4-H11 -47°; C2-C3-C7-O8 -53°; C3-C7-O8-C9 -89° | 0.101 |

## C#CCS(=O)(=O)NCN

| conformer | shape | ΔE (eV) |
| --- | --- | --- |
| 1 | C2-C3-S4-O5 -56°; C3-S4-N7-C8 -92°; S4-N7-C8-N9 117°; N7-C8-N9-H16 -57° | 0.000 |
| 2 | C2-C3-S4-O5 65°; C3-S4-N7-C8 -81°; S4-N7-C8-N9 69°; N7-C8-N9-H16 51° | 0.016 |
| 3 | C2-C3-S4-O5 168°; C3-S4-N7-C8 65°; S4-N7-C8-N9 145°; N7-C8-N9-H16 -56° | 0.020 |
| 4 | C2-C3-S4-O5 -62°; C3-S4-N7-C8 63°; S4-N7-C8-N9 166°; N7-C8-N9-H16 -73° | 0.048 |
| 5 | C2-C3-S4-O5 -50°; C3-S4-N7-C8 99°; S4-N7-C8-N9 -60°; N7-C8-N9-H16 -142° | 0.085 |

## O=C[C@H]1C[C@H]1/C=C/c1ccc(C(F)(F)F)cc1

| conformer | shape | ΔE (eV) |
| --- | --- | --- |
| 1 | O1-C2-C3-C4 -20°; C4-C5-C6-C7 -150°; C6-C7-C8-C9 11°; C10-C11-C12-F13 -82° | 0.000 |
| 2 | O1-C2-C3-C4 -20°; C4-C5-C6-C7 -148°; C6-C7-C8-C9 -168°; C10-C11-C12-F13 59° | 0.003 |
| 3 | O1-C2-C3-C4 -8°; C4-C5-C6-C7 -2°; C6-C7-C8-C9 -162°; C10-C11-C12-F13 -7° | 0.090 |
| 4 | O1-C2-C3-C4 147°; C4-C5-C6-C7 -25°; C6-C7-C8-C9 176°; C10-C11-C12-F13 -178° | 0.092 |
| 5 | O1-C2-C3-C4 153°; C4-C5-C6-C7 114°; C6-C7-C8-C9 -17°; C10-C11-C12-F13 -91° | 0.132 |

## O=C(Nc1cccc2c1CCN2)[C@]12CCSC[C@H]1OCO2

| conformer | shape | ΔE (eV) |
| --- | --- | --- |
| 1 | O1-C2-N3-C4 0°; C2-N3-C4-C5 1°; O1-C2-C13-C14 64°; hydrogen bond N3-H···O21 2.03 Å | 0.000 |
| 2 | O1-C2-N3-C4 -1°; C2-N3-C4-C5 5°; O1-C2-C13-C14 68°; hydrogen bond N3-H···O21 2.07 Å | 0.007 |
| 3 | O1-C2-N3-C4 -3°; C2-N3-C4-C5 2°; O1-C2-C13-C14 -12°; hydrogen bond N3-H···O19 1.93 Å | 0.128 |
| 4 | O1-C2-N3-C4 -1°; C2-N3-C4-C5 -3°; O1-C2-C13-C14 -112° | 0.183 |

## O=C(Nc1cccc2c1CCN2)[C@]12CCSC[C@@H]1OCO2

| conformer | shape | ΔE (eV) |
| --- | --- | --- |
| 1 | O1-C2-N3-C4 0°; C2-N3-C4-C5 5°; O1-C2-C13-C14 67°; C2 on C13 axial; O21 on C13 equatorial; O19 on C18 equatorial; hydrogen bond N3-H···O21 2.01 Å | 0.000 |
| 2 | O1-C2-N3-C4 0°; C2-N3-C4-C5 0°; O1-C2-C13-C14 67°; C2 on C13 axial; O21 on C13 equatorial; O19 on C18 equatorial; hydrogen bond N3-H···O21 2.01 Å | 0.002 |
| 3 | O1-C2-N3-C4 3°; C2-N3-C4-C5 132°; O1-C2-C13-C14 -15°; C2 on C13 axial; O21 on C13 equatorial; O19 on C18 equatorial; hydrogen bond N3-H···O19 1.97 Å | 0.082 |
| 4 | O1-C2-N3-C4 -3°; C2-N3-C4-C5 -131°; O1-C2-C13-C14 -21°; C2 on C13 axial; O21 on C13 equatorial; O19 on C18 equatorial; hydrogen bond N3-H···O19 1.98 Å | 0.092 |

## COC/C=C/N=[N+]=[N-]

| conformer | shape | ΔE (eV) |
| --- | --- | --- |
| 1 | C1-O2-C3-C4 -180°; O2-C3-C4-C5 1°; C4-C5-N6-N7 180° | 0.000 |
| 2 | C1-O2-C3-C4 70°; O2-C3-C4-C5 -120°; C4-C5-N6-N7 -179° | 0.011 |
| 3 | C1-O2-C3-C4 -177°; O2-C3-C4-C5 -120°; C4-C5-N6-N7 -178° | 0.023 |
| 4 | C1-O2-C3-C4 83°; O2-C3-C4-C5 12°; C4-C5-N6-N7 179° | 0.043 |
| 5 | C1-O2-C3-C4 -71°; O2-C3-C4-C5 -110°; C4-C5-N6-N7 179° | 0.063 |